Bond lengths and angles of N[C@@H]1C(=O)NC(=O)[C@H]1c1ccncc1, calculated (isolated molecules, atoms numbered as in the SMILES, hydrogens last)

bond,length (Å)
N1-C2,1.446
C2-C3,1.520
C3=O4,1.204
C3-N5,1.380
N5-C6,1.389
C6=O7,1.202
C6-C8,1.525
C8-C9,1.498
C9:C10,1.391
C10:C11,1.390
C11:N12,1.334
N12:C13,1.336
C13:C14,1.389
C8-C2,1.538
C14:C9,1.392
N1-H15,1.013
N1-H16,1.010
C2-H17,1.099
N5-H18,1.007
C8-H19,1.093
C10-H20,1.082
C11-H21,1.082
C13-H22,1.082
C14-H23,1.081

angle,value (degrees)
N1-C2-C3,110.3
N1-C2-C8,114.4
C3-C2-C8,103.7
C2-C3-O4,126.7
C2-C3-N5,107.0
O4-C3-N5,126.3
C3-N5-C6,114.1
N5-C6-O7,125.0
N5-C6-C8,106.7
O7-C6-C8,128.3
C6-C8-C9,115.3
C6-C8-C2,103.7
C9-C8-C2,114.6
C8-C9-C10,120.2